Bond strengths (computed, gas phase, 298.15 K, some bonds left out, ±1.8 kJ/mol)

O=S(=O)(CF)NCBr:

| bond | radicals formed | bond dissociation enthalpy (kJ/mol) |
| --- | --- | --- |
| C-F | [CH2]S(=O)(=O)NCBr + [F] (fluorine atom) | 453.5 |
| N-H | O=S(=O)(CF)[N]CBr + [H] (hydrogen atom) | 448.1 |
| C-H | O=S(=O)([CH]F)NCBr + [H] (hydrogen atom) | 420.6 |
| C-H | O=S(=O)(CF)N[CH]Br + [H] (hydrogen atom) | 407.5 |
| C-N | [NH]S(=O)(=O)CF + [CH2]Br | 385.1 |
| N-S | O=[S](=O)CF + [NH]CBr | 319.0 |
| C-S | O=[S](=O)NCBr + [CH2]F | 297.5 |
| C-Br | [CH2]NS(=O)(=O)CF + [Br] (bromine atom) | 278.3 |

CC1CCNCN1C:

| bond | radicals formed | bond dissociation enthalpy (kJ/mol) |
| --- | --- | --- |
| C-H | [CH2]C1CCNCN1C + [H] (hydrogen atom) | 423.6 |
| C-H | CC1[CH]CNCN1C + [H] (hydrogen atom) | 413.1 |
| N-H | CC1CC[N]CN1C + [H] (hydrogen atom) | 399.0 |
| C-H | CC1C[CH]NCN1C + [H] (hydrogen atom) | 385.6 |
| C-H | [CH2]N1CNCCC1C + [H] (hydrogen atom) | 379.8 |
| C-H | CC1CCN[CH]N1C + [H] (hydrogen atom) | 370.7 |
| C-C | [CH3] (methyl radical) + CN1[CH]CCNC1 | 334.2 |
| C-N | CC1CCNC[N]1 + [CH3] (methyl radical) | 323.4 |

CCN=CCBr:

| bond | radicals formed | bond dissociation enthalpy (kJ/mol) |
| --- | --- | --- |
| C-H | [CH2]CN=CCBr + [H] (hydrogen atom) | 428.2 |
| C-H | CCN=[C]CBr + [H] (hydrogen atom) | 413.9 |
| C-C | [CH]=NCC + [CH2]Br | 372.9 |
| C-H | CCN=C[CH]Br + [H] (hydrogen atom) | 371.6 |
| C-H | C[CH]N=CCBr + [H] (hydrogen atom) | 352.6 |
| C-C | [CH3] (methyl radical) + [CH2]N=CCBr | 325.5 |
| C-N | [CH2]C (ethyl radical) + [N]=CCBr | 322.1 |
| C-Br | [CH2]C=NCC + [Br] (bromine atom) | 247.1 |

C#CCC=N:

| bond | radicals formed | bond dissociation enthalpy (kJ/mol) |
| --- | --- | --- |
| C-H | [C]#CCC=N + [H] (hydrogen atom) | 558.9 |
| C-C | [C]#C + [CH2]C=N | 478.3 |
| C-H | C#CC[C]=N + [H] (hydrogen atom) | 410.2 |
| N-H | C#CCC=[N] + [H] (hydrogen atom) | 382.1 |
| C-H | C#C[CH]C=N + [H] (hydrogen atom) | 346.4 |
| C-C | C#C[CH2] + [CH]=N | 325.5 |